**Computed enthalpies of isomers (isolated molecules, 298.15 K)**

**C9H11N (±0.2 kcal/mol)**

{"isomer": "C=C/C(=C\\CC#N)C1CC1", "enthalpy_above_the_lowest_of_these_kcal_per_mol": 0.3}
{"isomer": "C=C/C(=C/CC#N)C1CC1", "enthalpy_above_the_lowest_of_these_kcal_per_mol": 0.0}

**C5H8O5S (±0.5 kcal/mol)**

{"isomer": "CS(=O)(=O)CC(=O)C(=O)CO", "enthalpy_above_the_lowest_of_these_kcal_per_mol": 24.0}
{"isomer": "CC(=O)OC(=O)CS(C)(=O)=O", "enthalpy_above_the_lowest_of_these_kcal_per_mol": 0.0}
{"isomer": "C[S@@](=O)CC(=O)OC(=O)CO", "enthalpy_above_the_lowest_of_these_kcal_per_mol": 14.9}

**C8H12N4OS (±0.6 kcal/mol)**

{"isomer": "CS/C(=N/c1nnon1)C1CCCC1", "enthalpy_above_the_lowest_of_these_kcal_per_mol": 83.4}
{"isomer": "Cn1nnnc1/C=C\\[C@@H]1COCSC1", "enthalpy_above_the_lowest_of_these_kcal_per_mol": 68.2}
{"isomer": "CSc1nc(C(N)=O)cc(N(C)C)n1", "enthalpy_above_the_lowest_of_these_kcal_per_mol": 0.0}
{"isomer": "O=C(Nc1ncc[nH]1)[C@@H]1NCCCS1", "enthalpy_above_the_lowest_of_these_kcal_per_mol": 6.0}